**Vibrations (calculated, gas phase, harmonic)**

C[C@H]1CCC[C@H]2C[C@H](Oc3cccc(NN)c3)CC[C@@]21C#N, C18H25N3O:

Vibrational wavenumbers, cm⁻¹: 18, 38, 52, 82, 113, 116, 123, 142, 168, 173, 202, 212, 226, 237, 266, 274, 315, 328, 354, 363, 385, 396, 415, 440, 444, 460, 461, 467, 490, 540, 544, 596, 624, 630, 640, 649, 659, 700, 704, 770, 789, 821, 841, 853, 857, 861, 863, 901, 906, 930, 932, 970, 976, 978, 988, 1005, 1008, 1027, 1046, 1056, 1073, 1076, 1106, 1114, 1122, 1143, 1160, 1164, 1184, 1187, 1189, 1197, 1211, 1225, 1240, 1266, 1289, 1301, 1309, 1318, 1326, 1329, 1335, 1351, 1360, 1370, 1376, 1382, 1387, 1394, 1396, 1402, 1406, 1412, 1421, 1465, 1478, 1488, 1490, 1493, 1495, 1505, 1509, 1513, 1516, 1541, 1639, 1663, 1694, 2275, 3008, 3018, 3021, 3025, 3028, 3036, 3038, 3040, 3046, 3053, 3072, 3074, 3082, 3090, 3101, 3106, 3110, 3126, 3178, 3195, 3206, 3227, 3444, 3560, 3603
Zero-point energy: 1078 kJ/mol
Entropy at 298.15 K (vibrations below 60 cm^-1 counted as 60): 601.2 J/(mol K)
Rotational constants (GHz): 0.548, 0.143, 0.132

CCCCCc1ccncc1, C10H15N:

Vibrational wavenumbers, cm⁻¹: 30, 48, 66, 116, 156, 178, 244, 257, 352, 386, 395, 425, 504, 586, 678, 736, 755, 774, 804, 842, 866, 886, 933, 949, 980, 1003, 1004, 1009, 1060, 1083, 1091, 1097, 1126, 1136, 1217, 1237, 1246, 1251, 1272, 1304, 1319, 1339, 1360, 1377, 1380, 1414, 1418, 1446, 1488, 1494, 1497, 1506, 1508, 1518, 1532, 1610, 1649, 3009, 3022, 3028, 3035, 3037, 3046, 3062, 3077, 3087, 3108, 3115, 3168, 3169, 3185, 3189
Zero-point energy: 606 kJ/mol
Entropy at 298.15 K (vibrations below 60 cm^-1 counted as 60): 438.7 J/(mol K)
Rotational constants (GHz): 1.931, 0.540, 0.496

O=C(O)[C@H]1CC[C@H](S(=O)(=O)c2ccnnc2)N1, C9H11N3O4S:

Vibrational wavenumbers, cm⁻¹: 28, 42, 45, 56, 70, 119, 153, 177, 217, 258, 278, 289, 307, 340, 372, 405, 453, 474, 538, 569, 578, 602, 640, 665, 679, 713, 756, 759, 777, 847, 863, 873, 907, 946, 955, 977, 994, 997, 1002, 1056, 1067, 1098, 1110, 1139, 1150, 1161, 1166, 1191, 1206, 1229, 1259, 1281, 1306, 1318, 1332, 1340, 1367, 1371, 1376, 1409, 1470, 1490, 1495, 1507, 1592, 1609, 1808, 3068, 3078, 3088, 3098, 3128, 3155, 3198, 3214, 3221, 3561, 3770
Zero-point energy: 557 kJ/mol
Entropy at 298.15 K (vibrations below 60 cm^-1 counted as 60): 522.2 J/(mol K)
Rotational constants (GHz): 0.787, 0.275, 0.235

COC(=O)COCOCc1ccc(F)cc1, C11H13FO4:

Vibrational wavenumbers, cm⁻¹: 7, 35, 49, 60, 95, 117, 139, 160, 179, 220, 256, 272, 317, 334, 384, 415, 418, 422, 433, 508, 549, 597, 642, 645, 720, 748, 791, 831, 846, 871, 914, 954, 963, 980, 984, 1012, 1024, 1036, 1068, 1107, 1115, 1161, 1178, 1186, 1198, 1220, 1247, 1258, 1262, 1265, 1308, 1322, 1335, 1345, 1412, 1422, 1439, 1456, 1480, 1483, 1496, 1507, 1516, 1519, 1556, 1646, 1661, 1806, 3007, 3031, 3046, 3063, 3094, 3099, 3114, 3147, 3182, 3190, 3197, 3215, 3216
Zero-point energy: 607 kJ/mol
Entropy at 298.15 K (vibrations below 60 cm^-1 counted as 60): 521.7 J/(mol K)
Rotational constants (GHz): 0.928, 0.324, 0.274

CO/C(CCN)=N/COc1ccccc1, C11H16N2O2:

Vibrational wavenumbers, cm⁻¹: 26, 36, 52, 70, 104, 130, 157, 190, 199, 244, 246, 250, 293, 326, 363, 383, 421, 476, 516, 547, 595, 623, 682, 704, 733, 766, 796, 798, 837, 844, 868, 905, 979, 983, 996, 1014, 1029, 1040, 1055, 1084, 1100, 1114, 1122, 1131, 1166, 1170, 1185, 1196, 1231, 1250, 1270, 1304, 1328, 1339, 1348, 1360, 1371, 1417, 1429, 1479, 1490, 1491, 1492, 1508, 1525, 1529, 1536, 1637, 1650, 1661, 1714, 3012, 3050, 3058, 3076, 3092, 3098, 3134, 3138, 3170, 3182, 3189, 3200, 3210, 3216, 3500, 3586
Zero-point energy: 693 kJ/mol
Entropy at 298.15 K (vibrations below 60 cm^-1 counted as 60): 512.8 J/(mol K)
Rotational constants (GHz): 0.808, 0.411, 0.336

CO/C(CCN)=N\COc1ccccc1, C11H16N2O2:

Vibrational wavenumbers, cm⁻¹: 23, 28, 56, 66, 102, 119, 159, 198, 201, 227, 234, 297, 312, 328, 348, 422, 435, 502, 522, 548, 587, 602, 608, 631, 705, 765, 799, 823, 835, 886, 900, 912, 946, 978, 995, 1014, 1045, 1057, 1076, 1090, 1093, 1113, 1127, 1143, 1168, 1170, 1178, 1195, 1208, 1251, 1263, 1267, 1298, 1339, 1360, 1361, 1406, 1421, 1433, 1461, 1487, 1491, 1503, 1504, 1512, 1515, 1534, 1636, 1652, 1653, 1746, 3018, 3020, 3034, 3049, 3081, 3089, 3101, 3126, 3162, 3182, 3189, 3204, 3211, 3222, 3502, 3588
Zero-point energy: 692 kJ/mol
Entropy at 298.15 K (vibrations below 60 cm^-1 counted as 60): 513.4 J/(mol K)
Rotational constants (GHz): 1.053, 0.328, 0.287